## Computed proton affinities (isolated molecules, 298.15 K, ±0.6 kcal/mol)

### Oc1cccc(NCc2ccccc2)c1

| ion formed | atom | proton affinity (kcal/mol) |
| --- | --- | --- |
| Oc1cccc([NH2+]Cc2ccccc2)c1 | N | 223.7 |
| [OH2+]c1cccc(NCc2ccccc2)c1 | O | 186.3 |

### CCC(=Cc1c[nH]cn1)n1nc(F)nc1C(=O)c1nnns1

| ion formed | atom | proton affinity (kcal/mol) |
| --- | --- | --- |
| CCC(=Cc1c[nH]c[nH+]1)n1nc(F)nc1C(=O)c1nnns1 | N | 225.3 |
| CCC(=Cc1c[nH]cn1)n1nc(F)[nH+]c1C(=O)c1nnns1 | N | 220.1 |
| CCC(=Cc1c[nH]cn1)n1nc(F)nc1C(=O)c1[nH+]nns1 | N | 213.0 |
| CCC(=Cc1c[nH]cn1)n1nc(F)nc1C(=O)c1n[nH+]ns1 | N | 209.2 |
| CCC(=Cc1c[nH]cn1)n1nc(F)nc1C(=O)c1nn[nH+]s1 | N | 203.5 |

### C#CC1CCCCC1Sc1c[nH]c(CCO)c1[Si](C)(C)CF

| ion formed | atom | proton affinity (kcal/mol) |
| --- | --- | --- |
| C#CC1CCCCC1[SH+]c1c[nH]c(CCO)c1[Si](C)(C)CF | S | 217.4 |
| C#CC1CCCCC1Sc1c[nH]c(CC[OH2+])c1[Si](C)(C)CF | O | 208.3 |

### C=CCOC(=N)Cc1ccco1

| ion formed | atom | proton affinity (kcal/mol) |
| --- | --- | --- |
| C=CCOC(=[NH2+])Cc1ccco1 | N | 228.3 |
| C=CC[OH+]C(=N)Cc1ccco1 | O | 195.3 |

### COP(=O)(OC)OC=CSC

| ion formed | atom | proton affinity (kcal/mol) |
| --- | --- | --- |
| COP(=[OH+])(OC)OC=CSC | O | 214.0 |
| COP(=O)(OC)OC=C[SH+]C | S | 202.3 |
| COP(=O)(OC)[OH+]C=CSC | O | 187.6 |
| COP(=O)(OC=CSC)[OH+]C | O | 184.6 |

### C=CC=CC(=C)NC(C)=O

| ion formed | atom | proton affinity (kcal/mol) |
| --- | --- | --- |
| C=CC=CC(=C)NC(C)=[OH+] | O | 212.4 |